Vibrations (computed, isolated molecules, harmonic)

**C1CC[C@@H]2CSC[C@@H]2NC1, C8H15NS**

Vibrational wavenumbers, cm⁻¹: 69, 116, 150, 247, 273, 297, 334, 368, 414, 479, 502, 536, 630, 714, 736, 767, 823, 825, 844, 873, 908, 937, 958, 991, 1011, 1041, 1067, 1088, 1107, 1125, 1145, 1184, 1211, 1216, 1232, 1242, 1271, 1289, 1308, 1325, 1348, 1358, 1372, 1390, 1404, 1406, 1417, 1478, 1486, 1491, 1496, 1496, 1504, 1511, 2953, 2972, 3012, 3028, 3030, 3037, 3062, 3065, 3068, 3076, 3080, 3085, 3117, 3121, 3558
Zero-point energy: 592.6 kJ/mol
Entropy at 298.15 K (vibrations below 60 cm^-1 counted as 60): 394.6 J/(mol K)
Rotational constants (GHz): 2.262, 0.825, 0.689

**C1CC[C@@H]2CSC[C@@H]2OC1, C8H14OS**

Vibrational wavenumbers, cm⁻¹: 51, 118, 146, 244, 277, 302, 333, 385, 404, 482, 511, 592, 652, 723, 763, 806, 822, 838, 889, 910, 923, 961, 996, 1026, 1038, 1062, 1070, 1103, 1142, 1152, 1168, 1201, 1224, 1240, 1250, 1273, 1300, 1311, 1326, 1345, 1371, 1378, 1395, 1401, 1403, 1426, 1479, 1480, 1486, 1498, 1502, 1508, 2988, 3011, 3025, 3026, 3028, 3030, 3061, 3070, 3074, 3076, 3079, 3097, 3122, 3137
Zero-point energy: 559.3 kJ/mol
Entropy at 298.15 K (vibrations below 60 cm^-1 counted as 60): 393.7 J/(mol K)
Rotational constants (GHz): 2.297, 0.840, 0.694

**C1CC[C@@H]2CSC[C@H]2OC1, C8H14OS**

Vibrational wavenumbers, cm⁻¹: 77, 116, 146, 190, 272, 306, 331, 356, 411, 437, 514, 541, 608, 744, 772, 783, 811, 846, 902, 918, 929, 974, 1020, 1028, 1049, 1066, 1099, 1114, 1125, 1154, 1172, 1194, 1223, 1239, 1262, 1270, 1289, 1309, 1332, 1336, 1368, 1375, 1395, 1402, 1403, 1420, 1488, 1492, 1495, 1500, 1505, 1516, 2994, 3000, 3009, 3028, 3035, 3037, 3055, 3065, 3071, 3073, 3085, 3098, 3117, 3134
Zero-point energy: 558.8 kJ/mol
Entropy at 298.15 K (vibrations below 60 cm^-1 counted as 60): 395.5 J/(mol K)
Rotational constants (GHz): 2.255, 0.827, 0.649

**C1CC[C@@H]2CSC[C@@H]3CCC[C@@H]3[C@@H]2CC1, C14H24S**

Vibrational wavenumbers, cm⁻¹: 62, 88, 122, 138, 164, 210, 236, 252, 260, 300, 314, 323, 359, 364, 388, 419, 461, 498, 537, 564, 602, 655, 727, 754, 766, 780, 831, 850, 855, 858, 872, 885, 899, 937, 945, 955, 959, 987, 1016, 1018, 1037, 1051, 1064, 1089, 1100, 1108, 1129, 1140, 1152, 1176, 1187, 1211, 1221, 1226, 1239, 1250, 1254, 1270, 1283, 1290, 1301, 1313, 1321, 1325, 1338, 1344, 1348, 1358, 1366, 1377, 1379, 1384, 1394, 1398, 1400, 1411, 1432, 1458, 1472, 1486, 1487, 1493, 1497, 1498, 1503, 1507, 1517, 3001, 3007, 3010, 3010, 3014, 3020, 3027, 3028, 3029, 3035, 3038, 3040, 3041, 3045, 3059, 3062, 3066, 3071, 3079, 3083, 3089, 3092, 3097, 3103
Zero-point energy: 944.7 kJ/mol
Entropy at 298.15 K (vibrations below 60 cm^-1 counted as 60): 477.2 J/(mol K)
Rotational constants (GHz): 0.710, 0.473, 0.330

**C1CC[C@@H]2CSC[C@@H]3CCC[C@H]3[C@@H]2CC1, C14H24S**

Vibrational wavenumbers, cm⁻¹: 56, 77, 107, 138, 153, 194, 231, 250, 264, 291, 304, 330, 334, 360, 406, 413, 440, 499, 514, 569, 578, 653, 738, 755, 780, 799, 821, 841, 851, 872, 874, 898, 910, 942, 949, 970, 975, 989, 1020, 1024, 1041, 1064, 1078, 1092, 1102, 1111, 1122, 1125, 1137, 1164, 1180, 1196, 1217, 1227, 1234, 1239, 1258, 1274, 1282, 1292, 1299, 1306, 1312, 1330, 1334, 1343, 1349, 1356, 1360, 1372, 1376, 1377, 1386, 1393, 1395, 1401, 1413, 1467, 1475, 1488, 1491, 1492, 1493, 1496, 1502, 1512, 1514, 2985, 2998, 3010, 3014, 3014, 3019, 3023, 3024, 3025, 3033, 3038, 3040, 3043, 3053, 3059, 3061, 3069, 3072, 3079, 3084, 3086, 3090, 3101, 3105
Zero-point energy: 943.6 kJ/mol
Entropy at 298.15 K (vibrations below 60 cm^-1 counted as 60): 482.5 J/(mol K)
Rotational constants (GHz): 0.748, 0.429, 0.299

**C1CC[C@@H]2CSC[C@@H]3CCC[C@H]3[C@H]2CC1, C14H24S**

Vibrational wavenumbers, cm⁻¹: 60, 71, 93, 122, 153, 171, 196, 224, 249, 293, 305, 316, 360, 390, 407, 421, 438, 511, 528, 596, 619, 683, 694, 742, 760, 776, 798, 811, 834, 853, 885, 886, 926, 928, 961, 964, 976, 1009, 1026, 1039, 1043, 1054, 1076, 1086, 1099, 1115, 1128, 1140, 1158, 1170, 1191, 1198, 1209, 1226, 1236, 1250, 1268, 1274, 1280, 1289, 1295, 1306, 1315, 1320, 1326, 1331, 1342, 1355, 1362, 1374, 1380, 1385, 1392, 1396, 1401, 1406, 1424, 1478, 1485, 1491, 1492, 1494, 1496, 1500, 1508, 1513, 1522, 2985, 2997, 3002, 3019, 3019, 3023, 3026, 3030, 3034, 3040, 3041, 3043, 3053, 3057, 3060, 3064, 3068, 3074, 3081, 3085, 3092, 3093, 3101, 3114
Zero-point energy: 944.2 kJ/mol
Entropy at 298.15 K (vibrations below 60 cm^-1 counted as 60): 487.0 J/(mol K)
Rotational constants (GHz): 0.784, 0.438, 0.317